**Enthalpies of isomers (computed, isolated molecules, 298.15 K, machine-learned potential, ±0.009 eV)**

C6H11FN2O

isomer	ΔH relative to the lowest isomer listed (eV)
CN(C)[C@H]1C(=O)N[C@@H]1CF	0.000
CN(C)[C@H]1C(=O)N[C@H]1CF	0.022

C8H8N4

isomer	ΔH relative to the lowest isomer listed (eV)
C(=C\n1cccn1)/c1cc[nH]n1	0.000
C(=C/n1cccn1)/c1cc[nH]n1	0.128